**Conformers (computed, isolated molecules, atoms numbered as in the SMILES, hydrogens last, ±0.1 kcal/mol)**

**N#CC/N=C\CC(N)=O**

conformer  shape                                                                                                    ΔE (kcal/mol)
1          C2-C3-N4-C5 62°; N4-C5-C6-C7 -125°; C5-C6-C7-N8 102°; C6-C7-N8-H15 -11°; hydrogen bond N8-H···N1 2.24 Å  0.00
2          C2-C3-N4-C5 71°; N4-C5-C6-C7 85°; C5-C6-C7-N8 136°; C6-C7-N8-H15 4°                                      2.24
3          C2-C3-N4-C5 64°; N4-C5-C6-C7 168°; C5-C6-C7-N8 167°; C6-C7-N8-H15 -178°                                  2.38
4          C2-C3-N4-C5 60°; N4-C5-C6-C7 161°; C5-C6-C7-N8 -165°; C6-C7-N8-H15 -9°                                   2.42

**N#CC/N=C/CCO**

conformer  shape                                                                                                   ΔE (kcal/mol)
1          C2-C3-N4-C5 -121°; N4-C5-C6-C7 -8°; C5-C6-C7-O8 64°; C6-C7-O8-H16 -67°; hydrogen bond O8-H···N4 2.18 Å  0.00
2          C2-C3-N4-C5 -122°; N4-C5-C6-C7 6°; C5-C6-C7-O8 -65°; C6-C7-O8-H16 66°; hydrogen bond O8-H···N4 2.20 Å   0.09
3          C2-C3-N4-C5 119°; N4-C5-C6-C7 117°; C5-C6-C7-O8 62°; C6-C7-O8-H16 -177°                                 2.27
4          C2-C3-N4-C5 121°; N4-C5-C6-C7 -117°; C5-C6-C7-O8 -61°; C6-C7-O8-H16 179°                                2.45
5          C2-C3-N4-C5 122°; N4-C5-C6-C7 -119°; C5-C6-C7-O8 -60°; C6-C7-O8-H16 -73°                                3.00

**N#CC/N=C\CCc1ccccc1**

conformer  shape                                                                   ΔE (kcal/mol)
1          C2-C3-N4-C5 71°; N4-C5-C6-C7 103°; C5-C6-C7-C8 -68°; C6-C7-C8-C9 92°    0.00
2          C2-C3-N4-C5 64°; N4-C5-C6-C7 -110°; C5-C6-C7-C8 178°; C6-C7-C8-C9 86°   0.35
3          C2-C3-N4-C5 -148°; N4-C5-C6-C7 99°; C5-C6-C7-C8 -71°; C6-C7-C8-C9 90°   0.61
4          C2-C3-N4-C5 178°; N4-C5-C6-C7 102°; C5-C6-C7-C8 -68°; C6-C7-C8-C9 -84°  0.74

**N#CC/N=C/Cc1ccccc1**

conformer  shape                                                  ΔE (kcal/mol)
1          C2-C3-N4-C5 118°; N4-C5-C6-C7 114°; C5-C6-C7-C8 115°   0.00
2          C2-C3-N4-C5 -120°; N4-C5-C6-C7 116°; C5-C6-C7-C8 110°  0.15
3          C2-C3-N4-C5 -121°; N4-C5-C6-C7 116°; C5-C6-C7-C8 104°  0.16

**NC(=O)C/C=N\CC(N)=O**

conformer  shape                                                                                                                         ΔE (kcal/mol)
1          H11-N1-C2-O3 6°; N1-C2-C4-C5 94°; C2-C4-C5-N6 -122°; C5-N6-C7-C8 89°; N6-C7-C8-N9 87°; hydrogen bond N1-H···O10 1.97 Å        0.00
2          H11-N1-C2-O3 170°; N1-C2-C4-C5 87°; C2-C4-C5-N6 -124°; C5-N6-C7-C8 92°; N6-C7-C8-N9 102°; hydrogen bond N1-H···O10 1.95 Å     0.01
3          H11-N1-C2-O3 -171°; N1-C2-C4-C5 -100°; C2-C4-C5-N6 118°; C5-N6-C7-C8 -85°; N6-C7-C8-N9 -69°; hydrogen bond N1-H···O10 2.02 Å  0.04
4          H11-N1-C2-O3 -175°; N1-C2-C4-C5 -76°; C2-C4-C5-N6 130°; C5-N6-C7-C8 -89°; N6-C7-C8-N9 -129°; hydrogen bond N1-H···O10 1.94 Å  0.04

**NC(=O)C/C=N\CCl**

conformer  shape                                                                       ΔE (kcal/mol)
1          H9-N1-C2-O3 169°; N1-C2-C4-C5 90°; C2-C4-C5-N6 -124°; C5-N6-C7-Cl8 76°      0.00
2          H9-N1-C2-O3 -175°; N1-C2-C4-C5 151°; C2-C4-C5-N6 -156°; C5-N6-C7-Cl8 -64°   1.37
3          H9-N1-C2-O3 -5°; N1-C2-C4-C5 125°; C2-C4-C5-N6 122°; C5-N6-C7-Cl8 73°       2.35
4          H9-N1-C2-O3 -179°; N1-C2-C4-C5 153°; C2-C4-C5-N6 -175°; C5-N6-C7-Cl8 -179°  3.09